Calculated bond dissociation enthalpies (isolated molecules, 298.15 K, ±0.5 kcal/mol):

**COC(N)C(=O)OCS**

bond: radicals formed, bond dissociation enthalpy (kcal/mol)
C-O: [CH3] (methyl radical) + NC([O])C(=O)OCS, 85.4
C-O: C[O] (methoxy radical) + N[CH]C(=O)OCS, 68.6
C-N: CO[CH]C(=O)OCS + [NH2] (amino radical), 79.1
C-C: CO[CH]N + O=[C]OCS, 86.9
C-O: COC(N)[C]=O + [O]CS, 98.6
C-O: COC(N)C([O])=O + [CH2]S, 84.2
C-S: [CH2]OC(=O)C(N)OC + [SH] (sulfanyl radical), 75.0
C-H: [CH2]OC(N)C(=O)OCS + [H] (hydrogen atom), 96.9
C-H: CO[C](N)C(=O)OCS + [H] (hydrogen atom), 82.1
N-H: COC([NH])C(=O)OCS + [H] (hydrogen atom), 103.9
C-H: COC(N)C(=O)O[CH]S + [H] (hydrogen atom), 97.1
S-H: COC(N)C(=O)OC[S] + [H] (hydrogen atom), 87.7

**COC(N)C(=O)OCS(C)(=O)=O**

C-O: [CH3] (methyl radical) + CS(=O)(=O)COC(=O)C(N)[O], 86.4
C-O: C[O] (methoxy radical) + CS(=O)(=O)COC(=O)[CH]N, 68.5
C-N: CO[CH]C(=O)OCS(C)(=O)=O + [NH2] (amino radical), 79.2
C-C: CO[CH]N + CS(=O)(=O)CO[C]=O, 88.4
C-O: COC(N)[C]=O + CS(=O)(=O)C[O], 99.6
C-O: COC(N)C([O])=O + [CH2]S(C)(=O)=O, 89.3
C-S: [CH2]OC(=O)C(N)OC + C[S](=O)=O, 68.1
C-S: COC(N)C(=O)OC[S](=O)=O + [CH3] (methyl radical), 72.8
C-H: [CH2]OC(N)C(=O)OCS(C)(=O)=O + [H] (hydrogen atom), 98.1
C-H: CO[C](N)C(=O)OCS(C)(=O)=O + [H] (hydrogen atom), 80.6
N-H: COC([NH])C(=O)OCS(C)(=O)=O + [H] (hydrogen atom), 105.7
C-H: COC(N)C(=O)O[CH]S(C)(=O)=O + [H] (hydrogen atom), 100.5
C-H: [CH2]S(=O)(=O)COC(=O)C(N)OC + [H] (hydrogen atom), 105.3

**COC(N)C(=O)OCc1ccccc1**

C-O: [CH3] (methyl radical) + NC([O])C(=O)OCc1ccccc1, 85.8
C-O: C[O] (methoxy radical) + N[CH]C(=O)OCc1ccccc1, 69.9
C-N: CO[CH]C(=O)OCc1ccccc1 + [NH2] (amino radical), 80.1
C-C: CO[CH]N + O=[C]OCc1ccccc1, 86.5
C-O: COC(N)[C]=O + [O]Cc1ccccc1, 99.9
C-O: COC(N)C([O])=O + [CH2]c1ccccc1 (benzyl radical), 78.2
C-C: [CH2]OC(=O)C(N)OC + [c]1ccccc1 (phenyl radical), 102.9
C-H: [CH2]OC(N)C(=O)OCc1ccccc1 + [H] (hydrogen atom), 97.0
C-H: CO[C](N)C(=O)OCc1ccccc1 + [H] (hydrogen atom), 82.6
N-H: COC([NH])C(=O)OCc1ccccc1 + [H] (hydrogen atom), 105.1
C-H: COC(N)C(=O)O[CH]c1ccccc1 + [H] (hydrogen atom), 87.3
C-H: COC(N)C(=O)OCc1[c]cccc1 + [H] (hydrogen atom), 112.8
C-H: COC(N)C(=O)OCc1c[c]ccc1 + [H] (hydrogen atom), 112.8
C-H: COC(N)C(=O)OCc1cc[c]cc1 + [H] (hydrogen atom), 112.8